Calculated reaction enthalpies from bond strengths (gas phase, 298.15 K, bond dissociation enthalpies in kJ/mol, machine-learned potential, ±2 kJ/mol):

CCN(C)C(=O)CNC(C)=O + CCl → CCCN(C)C(=O)CNC(C)=O + Cl; broken C-H in CCN(C)C(=O)CNC(C)=O 428, C-Cl in CCl 350; formed C-C in CCCN(C)C(=O)CNC(C)=O 380, H-Cl in Cl 431; ΔH 778 - 811 = -33 kJ/mol

CCN(C)C(=O)CSC + Cl → CCN(C)C(=O)CCl + CS; broken C-S in CCN(C)C(=O)CSC 294, Cl-H in Cl 431; formed C-Cl in CCN(C)C(=O)CCl 329, S-H in CS 360; ΔH 725 - 689 = 36 kJ/mol

CCN(C)C(C)=O + N → CC(=O)N(C)CCN + [H][H]; broken C-H in CCN(C)C(C)=O 427, N-H in N 449; formed C-N in CC(=O)N(C)CCN 366, H-H in [H][H] 435; ΔH 876 - 801 = 75 kJ/mol

CN(C)C(=O)CC(F)(F)F + S → CN(C)C(=O)S + CC(F)(F)F; broken C-C in CN(C)C(=O)CC(F)(F)F 354, S-H in S 380; formed C-S in CN(C)C(=O)S 308, C-H in CC(F)(F)F 444; ΔH 734 - 752 = -18 kJ/mol